Calculated positions (Å) and forces (eV/Å, ±0.009), distorted molecules. Atoms in the order of the SMILES, hydrogens last

# C[Si](C)(C)C(=O)C(=O)c1ccc(N)cc1

Energy above the relaxed shape: 5.219 eV

| atom | x (Å) | y (Å) | z (Å) | Fx (eV/Å) | Fy (eV/Å) | Fz (eV/Å) |
| --- | --- | --- | --- | --- | --- | --- |
| C1 | 2.997 | 1.094 | 0.737 | 0.981 | -2.702 | 2.459 |
| Si2 | 1.500 | 1.954 | 1.557 | 0.522 | -8.752 | -0.660 |
| C3 | 1.408 | 1.507 | 3.279 | 0.553 | -1.055 | 5.869 |
| C4 | 1.478 | 3.527 | 1.136 | -0.766 | 9.316 | 2.491 |
| C5 | -0.112 | 1.100 | 0.738 | 0.365 | -0.545 | 0.839 |
| O6 | -1.059 | 1.794 | 0.462 | -0.801 | 0.556 | -0.395 |
| C7 | -0.183 | -0.477 | 0.646 | 4.449 | 0.158 | 1.240 |
| O8 | 0.670 | -1.002 | 1.449 | -2.873 | 0.659 | -1.799 |
| C9 | -0.712 | -1.156 | -0.522 | -5.545 | 1.047 | -2.010 |
| C10 | -1.668 | -0.407 | -1.519 | 4.046 | 1.789 | 3.223 |
| C11 | -2.294 | -1.133 | -2.470 | -0.692 | 4.470 | -1.949 |
| C12 | -2.230 | -2.466 | -2.588 | 0.127 | -3.055 | -0.418 |
| N13 | -2.847 | -3.011 | -3.716 | 1.177 | -5.931 | 2.010 |
| C14 | -1.499 | -3.238 | -1.669 | -0.273 | 4.572 | 2.189 |
| C15 | -0.949 | -2.543 | -0.522 | -2.854 | 3.876 | -7.833 |
| H16 | 3.928 | 1.527 | 1.229 | -0.880 | -0.171 | -1.127 |
| H17 | 3.157 | -0.149 | 1.066 | -0.926 | 3.604 | -1.150 |
| H18 | 2.942 | 1.196 | -0.346 | 0.506 | -0.054 | 0.035 |
| H19 | 1.406 | 0.403 | 3.697 | 0.081 | 1.808 | -1.786 |
| H20 | 0.497 | 1.881 | 3.819 | 0.449 | 0.048 | -0.747 |
| H21 | 2.244 | 1.935 | 4.003 | -1.238 | -0.390 | -1.742 |
| H22 | 0.519 | 4.100 | 1.575 | 1.906 | -1.285 | -0.955 |
| H23 | 1.503 | 3.773 | 0.137 | -0.065 | 0.258 | -2.374 |
| H24 | 2.358 | 4.156 | 1.590 | -1.422 | -1.297 | -0.624 |
| H25 | -1.595 | 0.783 | -1.441 | -0.612 | -2.975 | -0.529 |
| H26 | -2.738 | -0.556 | -3.356 | 0.235 | -0.870 | 1.542 |
| H27 | -3.622 | -2.579 | -4.091 | -1.734 | 1.448 | -0.587 |
| H28 | -3.130 | -4.092 | -3.487 | 0.969 | 3.546 | -1.074 |
| H29 | -1.533 | -4.241 | -1.606 | -0.113 | -3.305 | -0.274 |
| H30 | -0.402 | -2.916 | 0.127 | 4.429 | -4.765 | 6.134 |

# CC(=O)C/C=C\c1cccc(F)c1

Energy above the relaxed shape: 0.257 eV

| atom | x (Å) | y (Å) | z (Å) | Fx (eV/Å) | Fy (eV/Å) | Fz (eV/Å) |
| --- | --- | --- | --- | --- | --- | --- |
| C1 | -3.239 | 2.000 | 0.380 | 0.053 | -0.186 | -0.192 |
| C2 | -2.199 | 1.075 | 0.955 | 0.608 | -0.832 | 0.263 |
| O3 | -1.593 | 1.343 | 1.969 | -0.062 | 0.274 | 0.122 |
| C4 | -1.872 | -0.262 | 0.239 | -3.988 | 3.241 | -3.519 |
| C5 | -1.329 | 0.061 | -1.161 | 0.406 | -0.476 | 0.860 |
| C6 | -0.036 | -0.043 | -1.505 | -0.063 | 0.061 | -0.170 |
| C7 | 1.105 | -0.429 | -0.663 | 0.046 | -0.033 | 0.031 |
| C8 | 1.223 | -0.077 | 0.687 | -0.019 | -0.004 | -0.046 |
| C9 | 2.333 | -0.476 | 1.421 | 0.013 | 0.024 | 0.051 |
| C10 | 3.349 | -1.222 | 0.837 | 0.032 | -0.028 | -0.002 |
| C11 | 3.224 | -1.546 | -0.502 | 0.050 | -0.020 | 0.010 |
| F12 | 4.201 | -2.258 | -1.091 | -0.021 | 0.014 | 0.015 |
| C13 | 2.138 | -1.162 | -1.261 | -0.051 | 0.029 | -0.004 |
| H14 | -2.912 | 2.351 | -0.599 | -0.013 | 0.004 | 0.013 |
| H15 | -3.386 | 2.848 | 1.041 | 0.032 | -0.027 | 0.028 |
| H16 | -4.179 | 1.467 | 0.236 | -0.015 | -0.001 | 0.004 |
| H17 | -2.878 | -0.728 | 0.052 | 0.897 | 0.014 | 0.359 |
| H18 | -1.272 | -0.833 | 0.796 | 2.209 | -2.056 | 2.046 |
| H19 | -2.022 | 0.351 | -1.941 | -0.126 | -0.024 | 0.181 |
| H20 | 0.207 | 0.134 | -2.547 | 0.032 | 0.024 | -0.009 |
| H21 | 0.465 | 0.526 | 1.164 | 0.003 | 0.005 | 0.008 |
| H22 | 2.411 | -0.192 | 2.462 | -0.001 | -0.009 | -0.025 |
| H23 | 4.222 | -1.539 | 1.389 | -0.024 | 0.011 | -0.016 |
| H24 | 2.093 | -1.439 | -2.304 | 0.002 | -0.004 | -0.008 |

# C=CCCC(=N)C(C)C

Energy above the relaxed shape: 1.512 eV

| atom | x (Å) | y (Å) | z (Å) | Fx (eV/Å) | Fy (eV/Å) | Fz (eV/Å) |
| --- | --- | --- | --- | --- | --- | --- |
| C1 | -0.945 | 2.334 | 2.953 | 4.823 | -2.855 | -5.784 |
| C2 | -1.223 | 2.201 | 1.616 | -3.863 | 1.598 | 3.774 |
| C3 | -0.492 | 1.610 | 0.568 | 2.075 | -1.350 | -1.044 |
| C4 | -1.066 | 0.288 | 0.006 | -1.888 | 1.402 | -0.439 |
| C5 | -0.240 | -0.295 | -1.066 | 0.627 | 1.215 | -1.520 |
| N6 | -0.354 | -0.005 | -2.321 | -0.717 | -0.038 | 0.875 |
| C7 | 0.889 | -1.120 | -0.629 | 0.709 | -2.471 | -0.169 |
| C8 | 0.302 | -2.607 | -0.400 | 4.755 | 3.957 | 7.155 |
| C9 | 2.027 | -1.213 | -1.638 | 2.135 | 1.353 | 1.779 |
| H10 | -1.519 | 2.769 | 3.608 | -3.094 | 2.178 | 3.323 |
| H11 | 0.099 | 2.036 | 3.203 | -0.939 | 0.203 | 0.390 |
| H12 | -2.242 | 2.539 | 1.350 | 0.403 | -0.086 | -0.008 |
| H13 | -0.406 | 2.328 | -0.240 | 0.304 | 0.020 | -0.318 |
| H14 | 0.476 | 1.415 | 1.022 | 0.637 | -0.137 | -0.566 |
| H15 | -1.209 | -0.398 | 0.811 | -0.129 | -0.531 | 0.649 |
| H16 | -2.072 | 0.534 | -0.432 | 0.667 | -0.305 | 0.506 |
| H17 | -1.201 | 0.576 | -2.430 | 0.363 | -0.208 | -0.127 |
| H18 | 1.308 | -0.757 | 0.304 | -0.264 | 0.029 | 0.327 |
| H19 | -0.457 | -2.558 | 0.349 | -0.724 | -0.131 | 0.355 |
| H20 | 0.008 | -2.977 | -1.211 | -2.490 | -2.998 | -6.691 |
| H21 | 1.145 | -3.212 | 0.045 | -0.909 | 0.453 | -0.589 |
| H22 | 2.867 | -1.870 | -1.298 | -0.844 | 0.336 | 0.050 |
| H23 | 2.529 | -0.226 | -1.852 | -0.774 | -0.786 | 0.287 |
| H24 | 1.695 | -1.581 | -2.535 | -0.863 | -0.846 | -2.211 |

# C=C[C@@H](C=O)N/C=C/CN

Energy above the relaxed shape: 0.275 eV

| atom | x (Å) | y (Å) | z (Å) | Fx (eV/Å) | Fy (eV/Å) | Fz (eV/Å) |
| --- | --- | --- | --- | --- | --- | --- |
| C1 | 0.625 | -2.474 | 1.044 | 1.771 | 1.445 | -0.559 |
| C2 | 1.357 | -1.314 | 0.916 | -6.030 | -1.335 | 2.706 |
| C3 | 0.754 | -0.015 | 1.493 | 0.852 | -0.338 | -0.450 |
| C4 | 1.442 | 0.277 | 2.814 | -0.025 | -0.007 | -0.028 |
| O5 | 1.997 | 1.318 | 3.063 | 0.025 | 0.036 | 0.008 |
| N6 | 0.957 | 1.089 | 0.604 | -0.079 | 0.134 | 0.036 |
| C7 | 0.048 | 1.331 | -0.413 | 0.009 | 0.013 | 0.004 |
| C8 | -0.908 | 0.500 | -0.853 | 0.010 | 0.001 | 0.003 |
| C9 | -1.793 | 0.851 | -2.003 | 0.004 | 0.004 | -0.006 |
| N10 | -1.613 | -0.116 | -3.091 | 0.015 | 0.012 | 0.003 |
| H11 | 1.052 | -3.393 | 0.672 | -0.094 | -0.141 | 0.010 |
| H12 | -0.364 | -2.526 | 1.482 | 0.110 | 0.228 | -0.007 |
| H13 | 2.258 | -1.266 | 0.491 | 3.346 | 0.159 | -1.577 |
| H14 | -0.312 | -0.152 | 1.741 | 0.114 | -0.228 | -0.145 |
| H15 | 1.400 | -0.545 | 3.546 | 0.001 | -0.012 | 0.004 |
| H16 | 1.333 | 1.901 | 1.067 | 0.001 | 0.050 | -0.003 |
| H17 | 0.182 | 2.296 | -0.890 | -0.006 | -0.009 | 0.002 |
| H18 | -1.032 | -0.486 | -0.425 | 0.001 | 0.000 | 0.001 |
| H19 | -2.841 | 0.799 | -1.700 | -0.002 | -0.002 | -0.003 |
| H20 | -1.597 | 1.889 | -2.299 | 0.000 | -0.007 | 0.000 |
| H21 | -2.212 | 0.114 | -3.873 | -0.005 | 0.001 | 0.000 |
| H22 | -0.658 | -0.075 | -3.424 | -0.013 | -0.004 | 0.003 |